Distorted molecules, calculated positions (Å) and forces (eV/Å, ±0.009). Atoms in the order of the SMILES, hydrogens last

**C=Cc1cccc(CCCO)c1**

Energy above the relaxed shape: 5.890 eV

C1: at (-1.983, 0.721, -2.800); force (-1.514, 5.539, -0.006)
C2: at (-1.599, -0.475, -2.490); force (-4.723, -0.667, -10.026)
C3: at (-1.004, -0.897, -1.455); force (4.870, -1.964, 11.339)
C4: at (-0.544, -2.190, -1.320); force (0.147, -3.686, 0.529)
C5: at (-0.016, -2.773, -0.136); force (0.023, 5.395, 1.906)
C6: at (0.236, -1.853, 1.109); force (-6.769, 3.631, -14.781)
C7: at (-0.233, -0.534, 0.993); force (0.957, -0.044, -0.946)
C8: at (0.104, 0.425, 2.187); force (-7.648, -4.006, -2.021)
C9: at (1.387, 0.878, 2.196); force (7.096, -0.718, -6.465)
C10: at (1.850, 1.761, 0.790); force (1.186, -1.797, 5.086)
O11: at (0.848, 2.657, 0.756); force (-0.147, 5.511, -4.088)
C12: at (-0.812, -0.091, -0.244); force (-0.260, 1.838, -0.556)
H13: at (-2.376, 1.091, -3.777); force (0.202, -0.954, 0.934)
H14: at (-1.970, 1.577, -2.019); force (0.319, -1.443, -1.422)
H15: at (-1.892, -1.270, -3.304); force (1.003, 1.308, 1.398)
H16: at (-0.752, -2.945, -2.134); force (0.339, 1.107, 0.609)
H17: at (0.280, -3.772, -0.111); force (0.360, -1.426, 0.060)
H18: at (0.580, -2.297, 1.786); force (5.178, -5.786, 10.546)
H19: at (-0.783, 1.124, 2.087); force (1.492, -0.058, 0.881)
H20: at (-0.076, -0.313, 2.996); force (-0.101, 1.006, 0.325)
H21: at (2.218, 0.071, 2.147); force (-1.584, 0.819, 0.578)
H22: at (1.517, 1.448, 2.975); force (1.373, 3.335, 4.080)
H23: at (1.771, 1.112, -0.039); force (0.738, -0.893, -0.953)
H24: at (2.902, 2.202, 1.063); force (-1.757, -0.851, -0.929)
H25: at (1.132, 3.344, -0.054); force (-1.564, -2.439, 3.190)
H26: at (-1.125, 1.059, -0.362); force (0.784, -2.756, 0.732)

**O=C[C@@H](Cl)CCc1ccc([N+](=O)[O-])cc1**

Energy above the relaxed shape: 8.108 eV

O1: at (-2.621, -1.294, -3.144); force (-0.876, -7.744, -2.271)
C2: at (-2.554, -0.275, -2.683); force (2.297, 10.049, 0.243)
C3: at (-1.992, 0.156, -1.274); force (-0.517, -3.645, -2.509)
Cl4: at (-3.050, 1.306, -0.758); force (-2.094, 3.311, 1.266)
C5: at (-2.160, -1.088, -0.464); force (8.749, 1.071, 1.512)
C6: at (-1.439, -0.689, 0.988); force (-9.779, -3.174, -0.064)
C7: at (-0.169, -0.363, 0.942); force (8.664, 3.884, -1.935)
C8: at (0.913, -1.155, 0.491); force (-0.263, -1.817, 1.013)
C9: at (2.204, -0.724, 0.436); force (0.701, 4.599, 1.519)
C10: at (2.570, 0.758, 0.803); force (0.272, -6.742, -2.121)
N11: at (4.131, 1.286, 0.681); force (-9.000, -28.112, -3.839)
O12: at (4.741, 0.242, 0.550); force (4.077, 1.035, -0.496)
O13: at (4.118, 2.272, 0.898); force (4.778, 27.557, 5.114)
C14: at (1.543, 1.403, 1.283); force (-0.571, 6.971, -1.465)
C15: at (0.249, 0.935, 1.107); force (-2.035, 0.942, 1.869)
H16: at (-2.676, 0.690, -3.431); force (-0.289, -1.336, 1.682)
H17: at (-0.961, 0.501, -1.364); force (-0.097, -0.021, 0.006)
H18: at (-3.079, -1.424, -0.335); force (-4.027, -1.472, 0.353)
H19: at (-1.388, -1.829, -0.909); force (-1.783, 0.664, 0.566)
H20: at (-1.518, -1.585, 1.608); force (-0.450, -0.188, 0.085)
H21: at (-2.151, 0.069, 1.434); force (1.143, -0.665, -0.288)
H22: at (0.678, -2.217, 0.438); force (0.451, -0.065, -0.439)
H23: at (3.078, -1.278, 0.440); force (1.058, -1.674, -0.803)
H24: at (1.660, 2.683, 1.238); force (-0.333, -3.586, 0.888)
H25: at (-0.537, 1.651, 1.310); force (-0.076, 0.159, 0.113)

**CC(=O)C[C@@H](Br)[S@@](C)=O**

Energy above the relaxed shape: 4.186 eV

C1: at (-2.636, 1.323, 0.046); force (5.640, -3.635, -0.453)
C2: at (-1.672, 0.123, 0.695); force (-0.924, 5.427, -1.713)
O3: at (-2.044, -0.441, 1.648); force (-0.330, -2.417, 2.037)
C4: at (-0.203, 0.262, 0.197); force (-4.362, -2.981, -5.285)
C5: at (0.469, -0.986, 0.490); force (-1.361, -3.057, 4.361)
Br6: at (-0.203, -2.681, -0.447); force (0.718, 1.529, 0.434)
S7: at (2.210, -0.863, 0.562); force (1.532, 1.879, -1.100)
C8: at (2.410, -0.306, -1.206); force (6.539, -8.646, 2.886)
O9: at (2.533, 0.360, 1.400); force (-0.796, -1.421, -0.675)
H10: at (-3.503, 1.415, 0.497); force (-3.641, 1.131, 3.089)
H11: at (-2.902, 0.912, -0.855); force (-0.317, -0.651, -2.749)
H12: at (-1.910, 2.080, -0.094); force (-0.103, 1.377, 0.005)
H13: at (0.276, 0.984, 0.733); force (1.228, 2.650, 0.853)
H14: at (-0.405, 0.345, -1.070); force (1.222, 0.441, 3.553)
H15: at (0.188, -1.272, 1.692); force (0.623, 0.685, -3.170)
H16: at (3.801, -0.301, -1.049); force (-4.035, -0.007, -1.068)
H17: at (2.145, -1.231, -1.836); force (0.423, 1.741, 0.664)
H18: at (2.207, 0.576, -1.510); force (-2.056, 5.956, -1.669)